# Geometry (calculated, gas phase, Å, at the energy minimum)

24
C8H12N2O2
H -0.9835 1.7289 -0.5592
N 3.2581 1.7591 1.4681
N -0.0443 -0.7638 -0.9239
C 0.6705 0.3790 -0.3938
H 1.2443 0.8120 -1.2118
H -1.6629 0.0855 1.1571
H 0.3207 2.3103 0.4688
H 2.2077 -0.9704 0.2924
C 0.0584 0.3053 2.4112
C -0.9621 0.8724 1.4421
H -1.5381 1.6519 1.9413
H 0.6917 1.1012 2.8157
H -0.4119 -0.2165 3.2398
H -0.2875 -1.5083 -0.2943
O -0.4511 0.2317 -2.9077
C -1.4143 -1.9307 -2.5572
H -1.1250 -2.2329 -3.5597
O 0.8900 -0.6756 1.7777
C 1.6146 -0.1473 0.6882
H -2.4645 -1.6460 -2.5841
C -0.2669 1.4285 0.2033
C 2.5465 0.9150 1.1251
H -1.2891 -2.7669 -1.8727
C -0.6015 -0.7225 -2.1663

Structure: CC(=O)N[C@H]1CCCO[C@@H]1C#N